# Proton affinities (calculated, isolated molecules, 298.15 K, from a machine-learned potential, ±0.5 kcal/mol)

## C[Si](C)(C)C1CCCO1

ion formed: atom; proton affinity (kcal/mol)
- C[Si](C)(C)C1CCC[OH+]1: O; 206.1

## Cc1ccc(C2CCCO2)cc1

- Cc1ccc(C2CCC[OH+]2)cc1: O; 207.0

## FC(F)(F)C1CCCO1

- FC(F)(F)C1CCC[OH+]1: O; 186.0

## FC(F)(F)OC1CCCO1

- FC(F)(F)OC1CCC[OH+]1: O; 186.7

## FC(F)(F)c1ccc(C2CCCO2)cc1

- FC(F)(F)c1ccc(C2CCC[OH+]2)cc1: O; 198.7

## FCC1CCCO1

- FCC1CCC[OH+]1: O; 197.6

## Fc1ccc(C2CCCO2)cc1

- Fc1ccc(C2CCC[OH+]2)cc1: O; 202.6

## N#CCC1CCCO1

- [NH+]#CCC1CCCO1: N; 194.3
- N#CCC1CCC[OH+]1: O; 192.0